## Conformers of CCc1c(/C=N\C2CCCCC2)ccc(P(C)C)c1N (calculated, gas phase, atoms numbered as in the SMILES, hydrogens last, from a machine-learned potential, ±0.4 kJ/mol)

conformer: shape | ΔE (kJ/mol)
1: C1-C2-C3-C4 -93°; C3-C4-C5-N6 116°; C5-N6-C7-C8 113°; C14-C15-P16-C17 -59°; C15-C19-N20-H46 17°; N6 on C7 equatorial | 0.00
2: C1-C2-C3-C4 -100°; C3-C4-C5-N6 105°; C5-N6-C7-C8 -132°; C14-C15-P16-C17 66°; C15-C19-N20-H46 -155°; N6 on C7 equatorial | 0.16
3: C1-C2-C3-C4 96°; C3-C4-C5-N6 115°; C5-N6-C7-C8 -123°; C14-C15-P16-C17 57°; C15-C19-N20-H46 -17°; N6 on C7 equatorial | 1.50
4: C1-C2-C3-C4 -98°; C3-C4-C5-N6 113°; C5-N6-C7-C8 113°; C14-C15-P16-C17 67°; C15-C19-N20-H46 -154°; N6 on C7 axial | 4.56
5: C1-C2-C3-C4 96°; C3-C4-C5-N6 106°; C5-N6-C7-C8 148°; C14-C15-P16-C17 99°; C15-C19-N20-H46 -28°; N6 on C7 axial | 5.95